Calculated vibrations (isolated molecules, harmonic)

C/N=C(/O)COc1ccccc1, C9H11NO2

Frequencies (harmonic, cm-1): 29, 46, 86, 127, 190, 249, 261, 282, 320, 394, 420, 471, 516, 531, 557, 617, 622, 675, 705, 765, 799, 837, 848, 906, 980, 998, 1015, 1024, 1046, 1054, 1107, 1109, 1130, 1149, 1171, 1200, 1238, 1262, 1303, 1334, 1363, 1368, 1431, 1453, 1492, 1492, 1502, 1519, 1535, 1640, 1652, 1771, 3033, 3061, 3103, 3118, 3126, 3185, 3192, 3204, 3212, 3219, 3767
Zero-point energy: 118.4 kcal/mol
Entropy at 298.15 K (vibrations below 60 cm^-1 counted as 60): 434.4 J/(mol K)
Rotational constants (GHz): 1.703, 0.632, 0.563

C/N=C(\O)COc1ccccc1, C9H11NO2

Frequencies (harmonic, cm-1): 29, 40, 62, 68, 178, 207, 251, 293, 314, 384, 421, 507, 520, 551, 569, 601, 623, 704, 713, 768, 797, 841, 873, 912, 983, 1000, 1014, 1023, 1039, 1053, 1095, 1110, 1115, 1165, 1172, 1200, 1237, 1245, 1288, 1331, 1361, 1366, 1389, 1444, 1491, 1496, 1499, 1512, 1534, 1640, 1651, 1788, 3031, 3077, 3095, 3136, 3140, 3186, 3194, 3204, 3209, 3214, 3753
Zero-point energy: 118.2 kcal/mol
Entropy at 298.15 K (vibrations below 60 cm^-1 counted as 60): 444.4 J/(mol K)
Rotational constants (GHz): 2.037, 0.534, 0.473